Tautomers (calculated, gas phase, 298.15 K, ±1.7 kJ/mol)

tautomer A     tautomer B     ΔH (A to B) (kJ/mol)  ΔG (A to B) (kJ/mol)  B at equilibrium (%)
OCCOC(O)=NCO   O=C(NCO)OCCO   -78.2                 -80.7                 >99
OCN=C(O)OCCl   O=C(NCO)OCCl   -72.5                 -75.4                 >99
OCN=C(O)OCO    O=C(NCO)OCO    -78.0                 -81.3                 >99
OCN=C(O)OCS    O=C(NCO)OCS    -89.7                 -90.3                 >99
OC(=NCS)OCBr   O=C(NCS)OCBr   -80.3                 -82.2                 >99
OC(=NCS)OCCl   O=C(NCS)OCCl   -80.9                 -83.1                 >99
OCOC(O)=NCS    O=C(NCS)OCO    -80.4                 -80.7                 >99
OC(=NCS)OCS    O=C(NCS)OCS    -82.2                 -82.7                 >99
O=C(NC=CO)OCO  O=CCNC(=O)OCO  -25.6                 -24.4                 >99
O=CCN=C(O)OCO  O=CCNC(=O)OCO  -79.4                 -80.6                 >99
OC=CN=C(O)OCO  O=CCNC(=O)OCO  -100.0                -102.1                >99
O=C(NC=CO)OCS  O=CCNC(=O)OCS  -25.6                 -24.4                 >99
OC=CN=C(O)OCS  O=CCNC(=O)OCS  -97.7                 -97.2                 >99
O=CCN=C(O)OCS  O=CCNC(=O)OCS  -87.1                 -90.5                 >99
O=CCOC(O)=NCF  O=CCOC(=O)NCF  -78.1                 -75.3                 >99
O=C(NCF)OC=CO  O=CCOC(=O)NCF  -29.2                 -28.5                 >99
OC=COC(O)=NCF  O=CCOC(=O)NCF  -103.2                -103.6                >99
OC=COC(O)=NCO  O=CCOC(=O)NCO  -105.9                -107.8                >99
O=CCOC(O)=NCO  O=CCOC(=O)NCO  -80.8                 -79.9                 >99
O=C(NCO)OC=CO  O=CCOC(=O)NCO  -28.2                 -24.8                 >99